## Computed conformers (isolated molecules, atoms numbered as in the SMILES, hydrogens last, ±0.4 kJ/mol)

### C=C/C(C)=C\CCO

| conformer | shape | energy above the lowest (kJ/mol) |
| --- | --- | --- |
| 1 | C1-C2-C3-C4 0°; C3-C5-C6-C7 98°; C5-C6-C7-O8 -65°; C6-C7-O8-H20 53° | 0.00 |
| 2 | C1-C2-C3-C4 0°; C3-C5-C6-C7 91°; C5-C6-C7-O8 58°; C6-C7-O8-H20 -65° | 5.84 |
| 3 | C1-C2-C3-C4 0°; C3-C5-C6-C7 -99°; C5-C6-C7-O8 -176°; C6-C7-O8-H20 -180° | 6.41 |
| 4 | C1-C2-C3-C4 1°; C3-C5-C6-C7 -101°; C5-C6-C7-O8 -174°; C6-C7-O8-H20 -64° | 6.96 |
| 5 | C1-C2-C3-C4 -4°; C3-C5-C6-C7 99°; C5-C6-C7-O8 -70°; C6-C7-O8-H20 173° | 8.90 |

### C=C/C(C)=C/SC

| conformer | shape | energy above the lowest (kJ/mol) |
| --- | --- | --- |
| 1 | C1-C2-C3-C4 0°; C3-C5-S6-C7 -180° | 0.00 |
| 2 | C1-C2-C3-C4 143°; C3-C5-S6-C7 154° | 11.61 |

17
C=C/C(C)=C/SC conformer 1, 0.00 kJ/mol
C 2.054 1.726 1.424
C 1.446 0.601 1.027
C 0.264 0.541 0.177
C -0.345 1.821 -0.307
C -0.235 -0.668 -0.146
S -1.634 -0.937 -1.155
C -1.674 -2.737 -1.119
H 2.929 1.689 2.055
H 1.695 2.703 1.129
H 1.847 -0.354 1.351
H -0.643 2.447 0.534
H -1.223 1.641 -0.924
H 0.375 2.389 -0.898
H 0.243 -1.566 0.228
H -0.763 -3.151 -1.544
H -1.815 -3.099 -0.104
H -2.521 -3.043 -1.727

17
C=C/C(C)=C/SC conformer 2, 11.61 kJ/mol
C 2.039 -0.081 1.802
C 1.007 -0.875 1.498
C 0.204 -0.795 0.272
C -0.270 -2.090 -0.317
C -0.068 0.402 -0.278
S -0.874 0.619 -1.811
C -1.596 2.247 -1.534
H 2.564 -0.186 2.740
H 2.388 0.678 1.115
H 0.733 -1.665 2.191
H 0.526 -2.574 -0.885
H -1.116 -1.935 -0.985
H -0.567 -2.779 0.474
H 0.262 1.311 0.212
H -2.341 2.211 -0.744
H -0.821 2.968 -1.284
H -2.071 2.545 -2.465

### C=C/C(C)=C/c1ccc(C)cc1

| conformer | shape | energy above the lowest (kJ/mol) |
| --- | --- | --- |
| 1 | C1-C2-C3-C4 -3°; C3-C5-C6-C7 41° | 0.00 |
| 2 | C1-C2-C3-C4 144°; C3-C5-C6-C7 -37° | 11.54 |

### C=C/C(C)=C\c1ccc(C)cc1

| conformer | shape | energy above the lowest (kJ/mol) |
| --- | --- | --- |
| 1 | C1-C2-C3-C4 10°; C3-C5-C6-C7 -140° | 0.00 |
| 2 | C1-C2-C3-C4 0°; C3-C5-C6-C7 92° | 5.84 |
| 3 | C1-C2-C3-C4 0°; C3-C5-C6-C7 -91° | 5.91 |
| 4 | C1-C2-C3-C4 -133°; C3-C5-C6-C7 -139° | 16.98 |
| 5 | C1-C2-C3-C4 -134°; C3-C5-C6-C7 -135° | 16.98 |

### C=C/C=C(\C)C(=O)OC

| conformer | shape | energy above the lowest (kJ/mol) |
| --- | --- | --- |
| 1 | C1-C2-C3-C4 -180°; C3-C4-C6-O7 179°; C4-C6-O8-C9 180° | 0.00 |
| 2 | C1-C2-C3-C4 180°; C3-C4-C6-O7 -1°; C4-C6-O8-C9 180° | 0.61 |
| 3 | C1-C2-C3-C4 37°; C3-C4-C6-O7 -180°; C4-C6-O8-C9 180° | 13.69 |
| 4 | C1-C2-C3-C4 -40°; C3-C4-C6-O7 2°; C4-C6-O8-C9 180° | 14.54 |

19
C=C/C=C(\C)C(=O)OC conformer 1, 0.00 kJ/mol
C 0.185 -0.153 -3.438
C -0.557 -0.002 -2.333
C 0.023 -0.036 -1.005
C -0.642 0.101 0.159
C -2.116 0.319 0.311
C 0.095 0.042 1.447
O -0.443 0.169 2.522
O 1.416 -0.167 1.314
C 2.127 -0.221 2.554
H 1.254 -0.305 -3.374
H -0.258 -0.127 -4.423
H -1.624 0.148 -2.432
H 1.094 -0.187 -0.959
H -2.306 1.244 0.852
H -2.620 0.365 -0.649
H -2.557 -0.483 0.901
H 1.752 -1.034 3.170
H 2.014 0.715 3.096
H 3.164 -0.387 2.287

19
C=C/C=C(\C)C(=O)OC conformer 2, 0.61 kJ/mol
C 1.808 -1.616 2.851
C 0.873 -1.532 1.895
C 0.774 -0.387 1.012
C -0.125 -0.211 0.025
C -1.208 -1.172 -0.358
C -0.010 1.062 -0.739
O 0.802 1.933 -0.540
O -0.942 1.140 -1.707
C -0.892 2.346 -2.474
H 2.531 -0.824 2.995
H 1.869 -2.474 3.504
H 0.167 -2.342 1.778
H 1.496 0.408 1.162
H -2.186 -0.699 -0.281
H -1.201 -2.053 0.275
H -1.092 -1.490 -1.393
H -1.696 2.264 -3.196
H 0.068 2.437 -2.975
H -1.037 3.209 -1.830

19
C=C/C=C(\C)C(=O)OC conformer 3, 13.69 kJ/mol
C 0.313 -3.184 -0.122
C -0.304 -2.278 -0.889
C -0.479 -0.860 -0.581
C 0.396 -0.045 0.037
C 1.770 -0.421 0.500
C 0.026 1.375 0.283
O 0.759 2.169 0.823
O -1.207 1.701 -0.144
C -1.567 3.064 0.093
H 0.745 -2.924 0.833
H 0.366 -4.219 -0.428
H -0.771 -2.615 -1.808
H -1.409 -0.420 -0.917
H 2.135 -1.290 -0.041
H 1.774 -0.655 1.566
H 2.449 0.416 0.358
H -2.578 3.168 -0.285
H -1.528 3.287 1.156
H -0.889 3.731 -0.433

19
C=C/C=C(\C)C(=O)OC conformer 4, 14.54 kJ/mol
C 1.901 -2.441 -1.132
C 1.285 -2.387 0.054
C 0.224 -1.455 0.427
C 0.131 -0.149 0.117
C 1.142 0.648 -0.650
C -1.089 0.544 0.622
O -1.954 0.043 1.298
O -1.130 1.828 0.224
C -2.284 2.545 0.672
H 1.643 -1.769 -1.938
H 2.657 -3.187 -1.328
H 1.540 -3.128 0.803
H -0.570 -1.851 1.050
H 0.811 0.829 -1.673
H 2.093 0.123 -0.687
H 1.287 1.621 -0.187
H -2.176 3.548 0.275
H -3.190 2.076 0.295
H -2.321 2.562 1.758

### C=C/C=C(/C)C=C

| conformer | shape | energy above the lowest (kJ/mol) |
| --- | --- | --- |
| 1 | C1-C2-C3-C4 180°; C3-C4-C6-C7 -180° | 0.00 |
| 2 | C1-C2-C3-C4 176°; C3-C4-C6-C7 -47° | 12.26 |

17
C=C/C=C(/C)C=C conformer 1, 0.00 kJ/mol
C -0.677 2.512 -1.911
C -0.220 1.746 -0.910
C -0.455 0.316 -0.852
C -0.041 -0.546 0.105
C -0.380 -2.004 -0.005
C 0.735 -0.116 1.263
C 1.168 -0.934 2.233
H -1.247 2.083 -2.725
H -0.490 3.575 -1.938
H 0.347 2.214 -0.117
H -1.027 -0.090 -1.680
H 0.524 -2.615 -0.033
H -0.966 -2.335 0.853
H -0.954 -2.199 -0.908
H 0.975 0.935 1.340
H 0.966 -1.995 2.222
H 1.740 -0.549 3.064

17
C=C/C=C(/C)C=C conformer 2, 12.26 kJ/mol
C -1.264 -0.263 2.665
C -0.447 -0.350 1.606
C -0.870 -0.019 0.257
C -0.102 0.005 -0.850
C -0.705 0.266 -2.201
C 1.349 -0.237 -0.857
C 2.236 0.320 -0.027
H -2.282 0.088 2.558
H -0.931 -0.536 3.655
H 0.568 -0.699 1.744
H -1.928 0.196 0.138
H -0.262 1.151 -2.659
H -0.513 -0.572 -2.874
H -1.781 0.411 -2.132
H 1.714 -0.881 -1.652
H 1.927 1.011 0.745
H 3.291 0.106 -0.116